Conformers of O=[N+]([O-])/C=C\c1cccc([SiH3])c1 (computed, gas phase, atoms numbered as in the SMILES, hydrogens last, ±0.4 kJ/mol)

conformer: shape | energy above the lowest (kJ/mol)
1: O1-N2-C4-C5 -156°; C4-C5-C6-C7 35° | 0.0
2: O1-N2-C4-C5 34°; C4-C5-C6-C7 -147° | 0.2
3: O1-N2-C4-C5 -154°; C4-C5-C6-C7 -147° | 0.3